Proton affinities of O=C1C=CC=CC1c1ccc([N+](=O)[O-])cc1, calculated (gas phase, 298.15 K, ±0.6 kcal/mol)

ion formed	atom	proton affinity (kcal/mol)
O=[N+]([O-])c1ccc(C2C=CC=CC2=[OH+])cc1	O	206.1